## Molecules in contact (computed, gas phase, best geometry found, against the relaxed molecules far apart, from a machine-learned potential, ±0.4 kJ/mol)

{"pair": "CC(=O)[O-] with CF", "interaction_energy_kj_per_mol": -47.0, "closest_contact": "O···H 2.38 Å"}